Conformers of CO/C=C/C=C\[SiH3], calculated (isolated molecules, atoms numbered as in the SMILES, hydrogens last, ±0.4 kJ/mol):

conformer	shape	relative energy (kJ/mol)
1	C1-O2-C3-C4 0°; C3-C4-C5-C6 179°	0.0
2	C1-O2-C3-C4 -175°; C3-C4-C5-C6 179°	9.5
3	C1-O2-C3-C4 3°; C3-C4-C5-C6 41°	13.3
4	C1-O2-C3-C4 -179°; C3-C4-C5-C6 36°	20.7